Isomers (calculated, gas phase, 298.15 K)

C10H14N4O3SSi (±0.8 kcal/mol)

isomer: relative enthalpy (kcal/mol)
- C[Si](C)(C)c1cc(NS(=O)(=O)c2nnco2)ccn1: 0.0
- C[Si](C)(C)c1ccccc1S(=O)(=O)Nc1nnon1: 27.3

C5H7ClF3NO (±0.2 kcal/mol)

- CN[C@]1(Cl)C[C@H]1OC(F)(F)F: 0.5
- CN[C@]1(Cl)C[C@@H]1OC(F)(F)F: 0.0

C15H21N3OS (±0.9 kcal/mol)

- O=C(N[C@H]1CC[C@H]2CCCC[C@@H]2SC1)c1cnccn1: 4.7
- O=C(Nc1ccccc1)N[C@H]1CC[C@H]2CCS[C@H]2NC1: 0.0
- C(=C/[C@H]1[C@@H]2CNCC[C@H]2C[C@H]2CCO[C@H]21)/c1ncns1: 30.6
- N[C@H]1CS[C@H](NC(=O)c2ccccc2)[C@H]2CNCC[C@@H]21: 4.9

C3H6BrNO2S (±0.18 kcal/mol)

- CS(=O)(=O)[C@H]1N[C@H]1Br: 2.5
- CS(=O)(=O)[C@H]1N[C@@H]1Br: 0.0

C8H8F2S (±0.5 kcal/mol)

- FC(F)c1ccc(C2CC2)s1: 21.4
- C/C(=C/C(F)F)c1cccs1: 9.4
- C=CCc1ccc(C(F)F)s1: 15.8
- FC(F)/C=C/Cc1cccs1: 13.8
- Fc1ccc(C[C@H](F)S)cc1: 0.0
- FC(F)[C@H]1C[C@@H]1c1cccs1: 18.4

C7H13NO2 (±0.2 kcal/mol)

- COC(=O)[C@H]1CCN[C@@H]1C: 0.4
- COC(=O)[C@H]1CCN[C@H]1C: 0.0

C6H7NO5 (±0.5 kcal/mol)

- CC(=O)[C@H]1C[C@@H]([N+](=O)[O-])C(=O)O1: 77.9
- COC(=O)COC(=O)OCC#N: 24.3
- NC(=O)CC(=O)C(=O)CC(=O)O: 0.0

C13H14BrN (±0.7 kcal/mol)

- CC(C)(C)c1ccc2ccc(Br)cc2n1: 0.0
- CC(C)(CBr)c1ccc2ncccc2c1: 2.2
- N#Cc1ccc([C@H](Br)CCC2CC2)cc1: 32.2
- N#Cc1ccc([C@@H]2CC[C@H](Br)CC2)cc1: 3.8
- CC(C)(C)c1ccc2ccc(Br)nc2c1: 0.4